Isomers, computed (gas phase, 298.15 K, from a machine-learned potential, ±0.2 kcal/mol):

C11H17NO4:

isomer	ΔH relative to the lowest isomer listed (kcal/mol)
C[C@@H]1CCN[C@H](OC(=O)[C@H]2C[C@@H]2C(=O)O)C1	0.0
C[C@@H]1CCN[C@H](OC(=O)[C@@H]2C[C@H]2C(=O)O)C1	1.6
C[C@@H]1CCN[C@H](OC(=O)[C@@H]2C[C@@H]2C(=O)O)C1	5.6

C3H4F3NO:

isomer	ΔH relative to the lowest isomer listed (kcal/mol)
C/N=C\OC(F)(F)F	0.0
C/N=C/OC(F)(F)F	0.0